Electron affinities of radicals, computed (gas phase, 298.15 K, from a machine-learned potential, ±0.5 kcal/mol)

radical	anion	electron affinity (kcal/mol)
[NH]Cc1ccc(CO)s1	[NH-]Cc1ccc(CO)s1	30.2
CC(C)N([O])c1conn1	CC(C)N([O-])c1conn1	31.9
C=CN1CC[C](C(=O)OC)C1	C=CN1CC[C-](C(=O)OC)C1	38.7
C=CCNC(=O)[C](N)c1ccc([N+](=O)[O-])cc1	C=CCNC(=O)[C-](N)c1ccc([N+](=O)[O-])cc1	51.5
C=CCNC(=O)C([NH])c1ccc([N+](=O)[O-])cc1	C=CCNC(=O)C([NH-])c1ccc([N+](=O)[O-])cc1	53.7
N#Cc1ccc(C[C](C(=O)O)c2cccs2)cc1	N#Cc1ccc(C[C-](C(=O)O)c2cccs2)cc1	54.0
NCc1ccc(C[O])s1	NCc1ccc(C[O-])s1	54.3
[CH2]C(=O)Cc1cccnc1CO	[CH2-]C(=O)Cc1cccnc1CO	54.5
CC(=O)Cc1cccnc1C[O]	CC(=O)Cc1cccnc1C[O-]	59.0
O=C(OC[S])c1cccc(F)c1	O=C(OC[S-])c1cccc(F)c1	60.0
CC(=O)[CH]c1cccnc1CO	CC(=O)[CH-]c1cccnc1CO	60.6
C=CC[N]C(=O)C(N)c1ccc([N+](=O)[O-])cc1	C=CC[N-]C(=O)C(N)c1ccc([N+](=O)[O-])cc1	82.5
N#Cc1ccc(CC(C([O])=O)c2cccs2)cc1	N#Cc1ccc(CC(C(=O)[O-])c2cccs2)cc1	93.9